Relaxed molecules: calculated positions (bohr); atoms in the order of the SMILES, hydrogens last

C=C(C)COC(=N)CCCl

atom x y z
C1 -3.280 -3.336 0.426
C2 -0.858 -3.842 -0.035
C3 0.077 -6.433 -0.698
C4 1.186 -1.893 0.061
O5 0.136 0.527 0.600
C6 1.799 2.447 0.710
N7 4.153 2.084 0.443
C8 0.437 4.895 1.185
C9 -1.571 5.442 -0.783
Cl10 -0.197 5.791 -3.844
H11 -4.685 -4.817 0.335
H12 -3.899 -1.453 0.902
H13 0.990 -6.433 -2.547
H14 -1.469 -7.787 -0.735
H15 1.480 -7.083 0.669
H16 2.198 -1.803 -1.737
H17 2.584 -2.368 1.502
H18 5.085 3.755 0.554
H19 1.801 6.432 1.256
H20 -0.500 4.772 3.022
H21 -2.549 7.197 -0.370
H22 -2.922 3.905 -0.912

C=C(CO/C=C/C(F)(F)F)C(=O)OC

atom x y z
C1 -3.732 0.268 -2.756
C2 -1.341 -0.250 -2.161
C3 -0.201 0.162 0.397
O4 -2.066 1.180 2.028
C5 -1.322 1.667 4.403
C6 0.972 1.285 5.387
C7 1.504 1.926 8.061
F8 2.276 -0.104 9.370
F9 3.362 3.641 8.256
F10 -0.506 2.871 9.271
C11 0.486 -1.309 -4.008
O12 2.654 -1.779 -3.461
O13 -0.494 -1.689 -6.306
C14 1.252 -2.718 -8.101
H15 -5.005 1.037 -1.364
H16 -4.419 -0.077 -4.644
H17 1.402 1.456 0.261
H18 0.506 -1.624 1.157
H19 -2.846 2.441 5.514
H20 2.546 0.514 4.349
H21 2.838 -1.443 -8.364
H22 0.187 -2.922 -9.838
H23 1.947 -4.538 -7.454

C5=C6 E: O4 and C7 on opposite sides

O=C(O)[C@H](Br)C[C@@H]1CO1

atom x y z
O1 -0.656 -4.891 1.994
C2 0.634 -3.193 2.775
O3 2.430 -3.487 4.540
C4 0.461 -0.491 1.884
Br5 -1.359 1.350 4.523
C6 -0.881 -0.268 -0.632
C7 -0.847 2.387 -1.617
C8 -0.360 2.912 -4.280
O9 1.581 3.264 -2.429
H10 2.384 -5.240 5.047
H11 2.327 0.362 1.836
H12 -2.811 -0.965 -0.453
H13 0.102 -1.492 -1.971
H14 -1.899 3.773 -0.536
H15 -1.069 4.635 -5.120
H16 -0.049 1.344 -5.559

C4 [C@H]: H11, Br5, C6 anticlockwise seen from C2

CC(C)COC(=O)/C=C/S

atom x y z
C1 0.307 2.517 5.329
C2 0.842 1.126 2.866
C3 2.963 -0.788 3.193
C4 -1.576 -0.140 1.983
O5 -1.237 -1.463 -0.368
C6 -1.404 -0.033 -2.461
O7 -1.838 2.209 -2.450
C8 -0.995 -1.589 -4.735
C9 -1.119 -0.495 -7.011
S10 -0.724 -1.923 -9.935
H11 -0.284 1.194 6.797
H12 1.998 3.479 6.000
H13 -1.178 3.923 5.095
H14 1.380 2.504 1.429
H15 4.706 0.147 3.765
H16 3.328 -1.814 1.447
H17 2.475 -2.164 4.651
H18 -2.155 -1.598 3.317
H19 -3.084 1.240 1.760
H20 -0.618 -3.578 -4.476
H21 -1.511 1.509 -7.123
H22 -0.281 -4.260 -9.073

C8=C9 E: C6 and S10 on opposite sides

C=C(O)CO/C=C\B(O)O

atom x y z
C1 -2.715 -5.300 -2.273
C2 -0.726 -3.990 -1.460
O3 1.361 -3.675 -2.930
C4 -0.540 -2.869 1.132
O5 0.487 -0.370 1.040
C6 -1.085 1.403 -0.024
C7 -0.519 3.861 0.015
B8 1.878 5.014 1.268
O9 3.629 3.600 2.526
O10 2.231 7.558 1.096
H11 -2.720 -6.165 -4.117
H12 -4.332 -5.540 -1.054
H13 2.365 -2.339 -2.214
H14 0.791 -3.939 2.278
H15 -2.381 -2.865 2.055
H16 -2.762 0.620 -0.904
H17 -1.875 5.080 -0.909
H18 3.158 1.846 2.540
H19 3.756 8.072 1.932

C6=C7 Z: O5 and B8 on the same side

C=C(CC#N)[C@H]1CO1

atom x y z
C1 -1.394 -1.918 2.589
C2 0.161 -0.935 0.874
C3 1.406 -2.518 -1.144
C4 0.695 -1.671 -3.685
N5 0.116 -0.953 -5.664
C6 0.792 1.796 0.815
C7 -1.048 3.670 -0.068
O8 -0.489 3.376 2.563
H9 -2.218 -0.724 4.026
H10 -1.861 -3.906 2.578
H11 3.461 -2.394 -0.995
H12 0.884 -4.496 -0.930
H13 2.782 2.240 0.575
H14 -2.900 3.016 -0.630
H15 -0.388 5.416 -0.901

C[S@](=O)CC(=O)/C=C(/O)[N+](=O)[O-]

atom x y z
C1 -5.405 0.253 -2.747
S2 -2.267 -0.193 -3.942
O3 -1.574 -2.861 -3.427
C4 -0.603 1.705 -1.589
C5 -0.735 0.383 0.935
O6 -2.458 0.755 2.388
C7 1.155 -1.657 1.435
C8 3.494 -1.328 2.298
O9 5.148 -3.149 2.829
N10 4.490 1.223 2.770
O11 6.641 1.327 3.628
O12 3.159 3.035 2.279
H13 -5.931 2.230 -2.962
H14 -6.614 -0.932 -3.913
H15 -5.500 -0.323 -0.777
H16 1.326 1.859 -2.276
H17 -1.491 3.557 -1.487
H18 0.508 -3.563 1.090
H19 6.656 -2.321 3.466

C7=C8 E: C5 and O9 on opposite sides

COC(=S)COC(C)=O

atom x y z
C1 3.512 -0.567 -5.293
O2 1.451 -1.468 -3.792
C3 1.307 -0.678 -1.413
S4 3.251 1.222 0.004
C5 -0.993 -1.902 -0.237
O6 -1.361 -1.195 2.306
C7 -2.473 1.093 2.636
C8 -2.523 1.784 5.376
O9 -3.282 2.338 0.921
H10 3.253 -1.434 -7.129
H11 3.440 1.482 -5.422
H12 5.298 -1.130 -4.448
H13 -2.635 -1.430 -1.383
H14 -0.717 -3.940 -0.240
H15 -3.342 0.257 6.480
H16 -3.597 3.510 5.621
H17 -0.588 2.059 6.015